Conformers, calculated (gas phase, atoms numbered as in the SMILES, hydrogens last, machine-learned potential, ±0.4 kJ/mol)

**O=S(=O)(c1ccccc1)[C@H]1CNC[C@H]2CCCCOC[C@H]21**

conformer,shape,energy above the lowest (kJ/mol)
1,O1-S2-C4-C5 37°; O1-S2-C10-C11 70°; S2 on C10 equatorial; C15 on C14 equatorial; C20 on C21 axial,0.0
2,O1-S2-C4-C5 -164°; O1-S2-C10-C11 -44°; S2 on C10 equatorial; C15 on C14 equatorial; C20 on C21 axial,4.4
3,O1-S2-C4-C5 40°; O1-S2-C10-C11 67°; S2 on C10 equatorial; C15 on C14 equatorial; C20 on C21 axial,6.8
4,O1-S2-C4-C5 161°; O1-S2-C10-C11 -59°; S2 on C10 equatorial; C15 on C14 equatorial; C20 on C21 axial,11.5
5,O1-S2-C4-C5 -33°; O1-S2-C10-C11 -177°; S2 on C10 equatorial; C15 on C14 equatorial; C20 on C21 axial,14.3

**O=S(=O)(c1ccccc1)[C@H]1CNC[C@H]2CCCCOC[C@@H]21**

conformer,shape,energy above the lowest (kJ/mol)
1,O1-S2-C4-C5 -164°; O1-S2-C10-C11 -71°; S2 on C10 equatorial; C15 on C14 equatorial; C20 on C21 equatorial,0.0
2,O1-S2-C4-C5 -15°; O1-S2-C10-C11 -64°,4.8
3,O1-S2-C4-C5 -21°; O1-S2-C10-C11 59°,7.4
4,O1-S2-C4-C5 -22°; O1-S2-C10-C11 57°,7.6
5,O1-S2-C4-C5 22°; O1-S2-C10-C11 169°; S2 on C10 equatorial; C15 on C14 equatorial; C20 on C21 equatorial,11.6